# Conformers of C(=N\c1csnn1)/N1CCCCCC1 (computed, isolated molecules, atoms numbered as in the SMILES, hydrogens last, ±0.1 kcal/mol)

conformer	shape	ΔE (kcal/mol)
1	C1-N2-C3-C4 178°; N2-C1-N8-C9 171°	0.00
2	C1-N2-C3-C4 177°; N2-C1-N8-C9 -3°	0.01
3	C1-N2-C3-C4 167°; N2-C1-N8-C9 -4°	0.05
4	C1-N2-C3-C4 -175°; N2-C1-N8-C9 179°	0.32
5	C1-N2-C3-C4 171°; N2-C1-N8-C9 -5°	1.75